**Calculated enthalpies of homolysis of COC(=O)CC(C)CF (isolated molecules, 298.15 K, from a machine-learned potential, ±0.02 eV)**

bond	radicals formed	enthalpy of homolysis (eV)
C-F	[CH2]C(C)CC(=O)OC + [F]	4.930
C-H	[CH2]C(CF)CC(=O)OC + [H]	4.453
C-O	C[O] + CC(CF)C[C]=O	4.365
C-H	COC(=O)CC(C)[CH]F + [H]	4.337
C-H	[CH2]OC(=O)CC(C)CF + [H]	4.313
C-H	COC(=O)C[C](C)CF + [H]	4.254
C-H	COC(=O)[CH]C(C)CF + [H]	4.123
C-C	CO[C]=O + [CH2]C(C)CF	4.097
C-C	C[CH]CC(=O)OC + [CH2]F	3.966
C-C	COC(=O)C[CH]CF + [CH3]	3.911
C-O	[CH3] + CC(CF)CC([O])=O	3.817
C-C	[CH2]C(=O)OC + C[CH]CF	3.721